A distorted molecule, calculated positions (bohr) and forces (hartree/bohr, ±0.00018). Atoms in the order of the SMILES, hydrogens last

## OB(O)/N=C\C=C\c1ccc(Cl)cc1

Energy above the relaxed shape: 0.0563 hartree

atom	x (bohr)	y (bohr)	z (bohr)	Fx (hartree/bohr)	Fy (hartree/bohr)	Fz (hartree/bohr)
O1	1.477	8.896	1.964	0.0371	-0.0250	0.0161
B2	1.575	6.664	3.339	-0.0123	-0.0028	0.0023
O3	3.931	5.706	4.044	-0.0473	-0.0049	0.0001
N4	-0.854	5.438	4.128	0.0762	0.1032	0.0226
C5	-1.590	3.382	3.482	-0.0526	-0.0816	-0.0269
C6	-0.520	1.693	1.550	-0.0201	0.0110	0.0290
C7	-1.701	-0.439	1.017	-0.0228	-0.0081	0.0103
C8	-0.907	-2.376	-0.638	0.0152	-0.0440	-0.0671
C9	1.382	-2.310	-2.009	-0.0397	-0.0354	0.0108
C10	2.114	-4.252	-3.689	0.0147	0.0285	-0.0083
C11	0.413	-6.094	-4.168	-0.0254	-0.0478	-0.0067
Cl12	1.202	-8.539	-6.443	-0.0082	0.0215	0.0211
C13	-2.049	-6.300	-2.835	0.0835	-0.0886	-0.1183
C14	-2.573	-4.471	-1.402	-0.0669	0.1016	0.1341
H15	-0.146	9.418	1.551	-0.0309	0.0078	-0.0052
H16	5.160	6.829	3.450	0.0223	0.0162	-0.0074
H17	-3.406	2.771	4.348	0.0078	-0.0077	-0.0072
H18	1.174	2.225	0.722	0.0317	0.0090	-0.0147
H19	-3.493	-0.771	1.943	-0.0021	-0.0006	0.0033
H20	2.591	-0.813	-1.845	0.0304	0.0367	0.0094
H21	3.934	-3.972	-4.733	-0.0219	-0.0112	0.0107
H22	-3.184	-7.944	-3.381	0.0001	0.0122	0.0085
H23	-4.478	-4.644	-0.341	0.0311	0.0101	-0.0165